Bonds broken and formed (computed, isolated molecules, 298.15 K, bond dissociation enthalpies in kcal/mol, ±0.5 kcal/mol)

CCOC(CO)c1ncco1 + O (water) → CO (methanol) + COC(CO)c1ncco1
Broken: C-C in CCOC(CO)c1ncco1 88.6, O-H in O (water) 118.6
Formed: C-O in CO (methanol) 91.8, C-H in COC(CO)c1ncco1 97.4
ΔH = 207.2 - 189.2 = 18.0 kcal/mol